# Computed conformers of C#C[C@@H]1S[C@H](Cl)[C@@](C#C)(C(=O)O)C[C@]1(C)CO (isolated molecules, atoms numbered as in the SMILES, hydrogens last, from a machine-learned potential, ±0.004 eV)

{"conformer": "1", "shape": "C5-C7-C10-O11 45°; C7-C10-O12-H22 -178°; C13-C14-C16-O17 48°; C14-C16-O17-H30 -90°; C2 on C3 equatorial; Cl6 on C5 equatorial; C8 on C7 axial; C10 on C7 equatorial; C15 on C14 equatorial; C16 on C14 axial", "energy_above_the_lowest_ev": 0.000}
{"conformer": "2", "shape": "C5-C7-C10-O11 57°; C7-C10-O12-H22 3°; C13-C14-C16-O17 159°; C14-C16-O17-H30 67°; C2 on C3 equatorial; Cl6 on C5 equatorial; C8 on C7 axial; C10 on C7 equatorial; C15 on C14 equatorial; C16 on C14 axial", "energy_above_the_lowest_ev": 0.090}
{"conformer": "3", "shape": "C5-C7-C10-O11 134°; C7-C10-O12-H22 -178°; C13-C14-C16-O17 166°; C14-C16-O17-H30 66°", "energy_above_the_lowest_ev": 0.220}
{"conformer": "4", "shape": "C5-C7-C10-O11 47°; C7-C10-O12-H22 -179°; C13-C14-C16-O17 164°; C14-C16-O17-H30 -70°; C2 on C3 equatorial; Cl6 on C5 equatorial; C8 on C7 axial; C10 on C7 equatorial; C15 on C14 equatorial; C16 on C14 axial", "energy_above_the_lowest_ev": 0.223}